Electron affinities of radicals, computed (isolated molecules, 298.15 K, from a machine-learned potential, ±0.5 kcal/mol)

radical            anion               electron affinity (kcal/mol)
[C]#CC1CC(F)CO1    [C-]#CC1CC(F)CO1    76.5
[C]#CC1CC(N)CO1    [C-]#CC1CC(N)CO1    76.2
C#CC1CC([NH])CO1   C#CC1CC([NH-])CO1   28.2
[C]#CC1CC(OC)CO1   [C-]#CC1CC(OC)CO1   74.1
[C]#CC1CC(S)CO1    [C-]#CC1CC(S)CO1    79.5
C#CC1CC([S])CO1    C#CC1CC([S-])CO1    57.4
[C]#CC1COC(Br)C1   [C-]#CC1COC(Br)C1   77.0
[C]#CC1COC(C#N)C1  [C-]#CC1COC(C#N)C1  79.7
C#CC1CO[C](C#N)C1  C#CC1CO[C-](C#N)C1  28.7